## Electron affinities of radicals (computed, isolated molecules, 298.15 K, from a machine-learned potential, ±3 kJ/mol)

| radical | anion | electron affinity (kJ/mol) |
| --- | --- | --- |
| CCOC1=NC(F)=N[N]1 | CCOc1nc(F)n[n-]1 | 303 |
| CCOc1nc([N]C(=O)Nc2cc[nH]c2)c[nH]1 | CCOc1nc([N-]C(=O)Nc2cc[nH]c2)c[nH]1 | 191 |
| CCOc1nc(NC(=O)[N]c2cc[nH]c2)c[nH]1 | CCOc1nc(NC(=O)[N-]c2cc[nH]c2)c[nH]1 | 193 |
| CCOc1nc(NC(=O)NC2=C[N]C=C2)c[nH]1 | CCOc1nc(NC(=O)Nc2cc[n-]c2)c[nH]1 | 189 |
| CCOC1=NC(NC(=O)Nc2cc[nH]c2)=C[N]1 | CCOc1nc(NC(=O)Nc2cc[nH]c2)c[n-]1 | 223 |
| CCOc1nc([N]C(C)=O)cc(C(O)c2nnc3[nH]nnc3n2)n1 | CCOc1nc([N-]C(C)=O)cc(C(O)c2nnc3[nH]nnc3n2)n1 | 358 |
| [CH2]C(=O)Nc1cc(C(O)c2nnc3[nH]nnc3n2)nc(OCC)n1 | [CH2-]C(=O)Nc1cc(C(O)c2nnc3[nH]nnc3n2)nc(OCC)n1 | 245 |
| CCOc1nc(NC(C)=O)cc(C([O])c2nnc3[nH]nnc3n2)n1 | CCOc1nc(NC(C)=O)cc(C([O-])c2nnc3[nH]nnc3n2)n1 | 308 |
| CCOc1nc(NC(C)=O)cc(C(O)c2nnc3c(n2)N=N[N]3)n1 | CCOc1nc(NC(C)=O)cc(C(O)c2nnc3[n-]nnc3n2)n1 | 442 |